Bonds broken and formed, calculated (isolated molecules, 298.15 K, bond dissociation enthalpies in kJ/mol, machine-learned potential, ±2 kJ/mol)

O=NOCC=CCBr + C (methane) → CN=O + OCC=CCBr
Broken: N-O in O=NOCC=CCBr 174, C-H in C (methane) 438
Formed: N-C in CN=O 166, O-H in OCC=CCBr 443
ΔH = 612 - 609 = 3 kJ/mol

O=[N+]([O-])CC=CCCO + CCl (chloromethane) → CC(O)CC=CC[N+](=O)[O-] + Cl (hydrogen chloride)
Broken: C-H in O=[N+]([O-])CC=CCCO 396, C-Cl in CCl (chloromethane) 350
Formed: C-C in CC(O)CC=CC[N+](=O)[O-] 365, H-Cl in Cl (hydrogen chloride) 431
ΔH = 746 - 796 = -50 kJ/mol